Computed conformers (gas phase, atoms numbered as in the SMILES, hydrogens last, from a machine-learned potential, ±0.004 eV)

C[Si](C)(C)[C@H]1C[C@@H](C(=O)O)CCC[C@H]2CCCC[C@@H]21

| conformer | shape | relative energy (eV) |
| --- | --- | --- |
| 1 | C1-Si2-C5-C6 166°; C6-C7-C8-O9 17°; C7-C8-O10-H33 -178°; C13 on C14 equatorial; C5 on C19 equatorial | 0.000 |
| 2 | C1-Si2-C5-C6 -72°; C6-C7-C8-O9 128°; C7-C8-O10-H33 -179°; C13 on C14 equatorial; C5 on C19 equatorial | 0.016 |
| 3 | C1-Si2-C5-C6 161°; C6-C7-C8-O9 -150°; C7-C8-O10-H33 178°; C13 on C14 equatorial; C5 on C19 equatorial | 0.042 |
| 4 | C1-Si2-C5-C6 176°; C6-C7-C8-O9 97°; C7-C8-O10-H33 177°; C13 on C14 equatorial; C5 on C19 equatorial | 0.083 |
| 5 | C1-Si2-C5-C6 -175°; C6-C7-C8-O9 -111°; C7-C8-O10-H33 -179°; C13 on C14 equatorial; C5 on C19 equatorial | 0.094 |

C[Si](C)(C)[C@H]1C[C@H](C(F)(F)F)[C@@H](SC2CCOCC2)[C@H]1NN

| conformer | shape | relative energy (eV) |
| --- | --- | --- |
| 1 | C1-Si2-C5-C6 -174°; C6-C7-C8-F9 -174°; C7-C12-S13-C14 -134°; C12-S13-C14-C15 -65°; C12-C20-N21-N22 -167°; S13 on C14 equatorial | 0.000 |
| 2 | C1-Si2-C5-C6 -174°; C6-C7-C8-F9 -174°; C7-C12-S13-C14 -141°; C12-S13-C14-C15 -67°; C12-C20-N21-N22 -165°; S13 on C14 equatorial | 0.001 |
| 3 | C1-Si2-C5-C6 69°; C6-C7-C8-F9 63°; C7-C12-S13-C14 -138°; C12-S13-C14-C15 68°; C12-C20-N21-N22 -166°; S13 on C14 equatorial | 0.010 |
| 4 | C1-Si2-C5-C6 70°; C6-C7-C8-F9 -55°; C7-C12-S13-C14 -140°; C12-S13-C14-C15 69°; C12-C20-N21-N22 -157°; S13 on C14 equatorial | 0.060 |
| 5 | C1-Si2-C5-C6 66°; C6-C7-C8-F9 64°; C7-C12-S13-C14 -158°; C12-S13-C14-C15 -66°; C12-C20-N21-N22 62°; S13 on C14 equatorial | 0.207 |

C[Si](C)(C)[C@H]1C[C@@H](C(F)(F)F)[C@H](SC2CCOCC2)[C@@H]1NN

| conformer | shape | relative energy (eV) |
| --- | --- | --- |
| 1 | C1-Si2-C5-C6 43°; C6-C7-C8-F9 -178°; C7-C12-S13-C14 138°; C12-S13-C14-C15 -73°; C12-C20-N21-N22 60°; S13 on C14 equatorial | 0.000 |
| 2 | C1-Si2-C5-C6 54°; C6-C7-C8-F9 63°; C7-C12-S13-C14 131°; C12-S13-C14-C15 162°; C12-C20-N21-N22 -54°; S13 on C14 axial | 0.010 |
| 3 | C1-Si2-C5-C6 48°; C6-C7-C8-F9 62°; C7-C12-S13-C14 160°; C12-S13-C14-C15 -73°; C12-C20-N21-N22 -70°; S13 on C14 equatorial | 0.018 |
| 4 | C1-Si2-C5-C6 167°; C6-C7-C8-F9 -177°; C7-C12-S13-C14 75°; C12-S13-C14-C15 -166°; C12-C20-N21-N22 -70°; S13 on C14 equatorial | 0.046 |
| 5 | C1-Si2-C5-C6 48°; C6-C7-C8-F9 -58°; C7-C12-S13-C14 80°; C12-S13-C14-C15 -94°; C12-C20-N21-N22 -75°; S13 on C14 equatorial | 0.070 |